## Vibrations of CCN(C(=O)N[C@@H]1CCCC[C@@H]2CC[C@@]21C)c1ccccc1, C19H28N2O, calculated (gas phase, harmonic)

Harmonic vibrations (cm^-1): 17, 26, 38, 44, 61, 70, 80, 99, 106, 167, 200, 226, 238, 250, 266, 275, 296, 308, 321, 333, 340, 370, 371, 395, 411, 421, 434, 465, 476, 494, 527, 575, 625, 627, 650, 682, 714, 717, 767, 771, 774, 786, 820, 839, 858, 859, 885, 905, 910, 931, 935, 954, 960, 968, 990, 991, 996, 1008, 1009, 1018, 1031, 1046, 1062, 1067, 1092, 1103, 1115, 1135, 1153, 1155, 1172, 1173, 1179, 1189, 1199, 1218, 1226, 1240, 1249, 1264, 1280, 1283, 1290, 1296, 1304, 1316, 1331, 1345, 1349, 1355, 1386, 1390, 1393, 1396, 1398, 1405, 1411, 1414, 1428, 1476, 1482, 1482, 1482, 1493, 1495, 1500, 1500, 1503, 1506, 1508, 1510, 1534, 1556, 1626, 1646, 1726, 3006, 3013, 3020, 3022, 3024, 3033, 3037, 3049, 3056, 3057, 3061, 3066, 3071, 3075, 3081, 3098, 3105, 3109, 3109, 3123, 3130, 3137, 3181, 3186, 3194, 3201, 3210, 3653
Zero-point energy: 1164.1 kJ/mol
Entropy at 298.15 K (vibrations below 60 cm^-1 counted as 60): 627.6 J/(mol K)
Rotational constants (GHz): 0.391, 0.240, 0.197